**Computed isomers of C10H18N4O (gas phase, 298.15 K, from a machine-learned potential, ±3 kJ/mol)**

| isomer | relative enthalpy (kJ/mol) |
| --- | --- |
| C#CN1CNC[C@@H]2[C@@H]1[C@H](CO)C[C@H]2NN | 212 |
| CO[C@H]1CC[C@@H]([C@@H](C)n2ncnn2)CC1 | 0 |